# Electron affinities of radicals (computed, gas phase, 298.15 K, ±0.8 kcal/mol)

radical	anion	electron affinity (kcal/mol)
C=CN(C)C[CH]C#N	C=CN(C)C[CH-]C#N	42.4
O=C(Nc1ccccc1C(=O)[N]C1CCCCN1)c1ncno1	O=C(Nc1ccccc1C(=O)[N-]C1CCCCN1)c1ncno1	85.5
O=C(Nc1ccccc1C(=O)NC1CCCC[N]1)c1ncno1	O=C(Nc1ccccc1C(=O)NC1CCCC[N-]1)c1ncno1	40.6